Proton affinities, calculated (gas phase, 298.15 K, ±2 kJ/mol)

**O=C(O)CC(=CF)C1CC1**

ion formed	atom	proton affinity (kJ/mol)
OC(=[OH+])CC(=CF)C1CC1	O	825

**COc1ccc(O)c(C#N)c1**

ion formed	atom	proton affinity (kJ/mol)
COc1ccc(O)c(C#[NH+])c1	N	828
C[OH+]c1ccc(O)c(C#N)c1	O	752
COc1ccc([OH2+])c(C#N)c1	O	724

**CN(C)c1nc2ccc(O)cc2[nH]1**

ion formed	atom	proton affinity (kJ/mol)
CN(C)c1[nH]c2cc(O)ccc2[nH+]1	N	998
C[NH+](C)c1nc2ccc(O)cc2[nH]1	N	901
CN(C)c1nc2ccc([OH2+])cc2[nH]1	O	789

**O=C(OCC1CC1)c1cccc(S)c1**

ion formed	atom	proton affinity (kJ/mol)
[OH+]=C(OCC1CC1)c1cccc(S)c1	O	859
O=C(OCC1CC1)c1cccc([SH2+])c1	S	791
O=C([OH+]CC1CC1)c1cccc(S)c1	O	780

**O=C(O)C(CBr)C1CO1**

ion formed	atom	proton affinity (kJ/mol)
OC(=[OH+])C(CBr)C1CO1	O	841
O=C(O)C(CBr)C1C[OH+]1	O	832

**C=CC(OC)SC#N**

ion formed	atom	proton affinity (kJ/mol)
C=CC([OH+]C)SC#N	O	766

**C=CCNC(=O)CCO**

ion formed	atom	proton affinity (kJ/mol)
C=CCNC(=[OH+])CCO	O	927